Computed proton affinities of CC(=O)CC(O)CC(N)=O (isolated molecules, 298.15 K, from a machine-learned potential, ±0.5 kcal/mol)

ion formed	atom	proton affinity (kcal/mol)
CC(=O)CC(O)CC(N)=[OH+]	O	221.1